**Enthalpies of homolysis, calculated (gas phase, 298.15 K, some bonds left out, ±0.4 kcal/mol)**

CNc1ccncn1:

| bond | radicals formed | enthalpy of homolysis (kcal/mol) |
| --- | --- | --- |
| C-N | [CH3] + [NH]c1ccncn1 | 82.3 |
| C-H | [CH2]Nc1ccncn1 + [H] | 92.1 |
| N-H | C[N]c1ccncn1 + [H] | 97.1 |
| C-N | C[NH] + [c]1ccncn1 | 104.5 |
| C-H | CNc1c[c]ncn1 + [H] | 107.0 |
| C-H | CNc1ccn[c]n1 + [H] | 108.1 |
| C-H | CNc1[c]cncn1 + [H] | 113.7 |

CNc1ccnnc1:

| bond | radicals formed | enthalpy of homolysis (kcal/mol) |
| --- | --- | --- |
| C-N | [CH3] + [NH]c1ccnnc1 | 77.8 |
| C-H | [CH2]Nc1ccnnc1 + [H] | 92.0 |
| N-H | C[N]c1ccnnc1 + [H] | 93.3 |
| C-N | C[NH] + [c]1ccnnc1 | 102.5 |
| C-H | CNc1c[c]nnc1 + [H] | 108.3 |
| C-H | CNc1[c]cnnc1 + [H] | 111.7 |

CNc1ccnnc1C#CC(c1ccncn1)S(N)(=O)=O:

| bond | radicals formed | enthalpy of homolysis (kcal/mol) |
| --- | --- | --- |
| C-S | CNc1ccnnc1C#C[CH]c1ccncn1 + N[S](=O)=O | 54.0 |
| C-H | CNc1ccnnc1C#C[C](c1ccncn1)S(N)(=O)=O + [H] | 78.2 |
| N-S | CNc1ccnnc1C#CC(c1ccncn1)[S](=O)=O + [NH2] | 78.8 |
| C-N | [CH3] + [NH]c1ccnnc1C#CC(c1ccncn1)S(N)(=O)=O | 82.4 |
| C-C | CNc1ccnnc1C#C[CH]S(N)(=O)=O + [c]1ccncn1 | 85.5 |
| C-H | [CH2]Nc1ccnnc1C#CC(c1ccncn1)S(N)(=O)=O + [H] | 92.2 |
| N-H | C[N]c1ccnnc1C#CC(c1ccncn1)S(N)(=O)=O + [H] | 96.4 |
| C-H | CNc1ccnnc1C#CC(c1c[c]ncn1)S(N)(=O)=O + [H] | 107.8 |
| N-H | CNc1ccnnc1C#CC(c1ccncn1)S([NH])(=O)=O + [H] | 108.4 |
| C-H | CNc1c[c]nnc1C#CC(c1ccncn1)S(N)(=O)=O + [H] | 109.0 |
| C-H | CNc1ccnnc1C#CC(c1ccn[c]n1)S(N)(=O)=O + [H] | 109.2 |
| C-N | C[NH] + NS(=O)(=O)C(C#Cc1[c]ccnn1)c1ccncn1 | 110.7 |
| C-H | CNc1[c]cnnc1C#CC(c1ccncn1)S(N)(=O)=O + [H] | 112.2 |
| C-H | CNc1ccnnc1C#CC(c1[c]cncn1)S(N)(=O)=O + [H] | 115.4 |
| C-C | [C]#Cc1nnccc1NC + NS(=O)(=O)[CH]c1ccncn1 | 115.9 |

CNc1ccnnn1:

| bond | radicals formed | enthalpy of homolysis (kcal/mol) |
| --- | --- | --- |
| C-N | [CH3] + [NH]c1ccnnn1 | 82.7 |
| C-H | [CH2]Nc1ccnnn1 + [H] | 92.2 |
| N-H | C[N]c1ccnnn1 + [H] | 97.7 |
| C-N | C[NH] + [c]1ccnnn1 | 105.0 |
| C-H | CNc1c[c]nnn1 + [H] | 107.8 |
| C-H | CNc1[c]cnnn1 + [H] | 110.3 |

CNc1ccno1:

| bond | radicals formed | enthalpy of homolysis (kcal/mol) |
| --- | --- | --- |
| C-N | [CH3] + [NH]c1ccno1 | 69.0 |
| N-H | C[N]c1ccno1 + [H] | 85.4 |
| C-H | [CH2]Nc1ccno1 + [H] | 93.4 |
| C-N | C[NH] + [c]1ccno1 | 109.8 |
| C-H | CNc1c[c]no1 + [H] | 115.7 |
| C-H | CNc1[c]cno1 + [H] | 121.9 |

CNc1ccns1:

| bond | radicals formed | enthalpy of homolysis (kcal/mol) |
| --- | --- | --- |
| C-N | [CH3] + [NH]c1ccns1 | 69.7 |
| N-H | C[N]c1ccns1 + [H] | 84.5 |
| C-H | [CH2]Nc1ccns1 + [H] | 92.0 |
| C-N | C[NH] + [c]1ccns1 | 103.5 |
| C-H | CNc1c[c]ns1 + [H] | 109.5 |
| C-H | CNc1[c]cns1 + [H] | 116.7 |

CNc1ccoc1:

| bond | radicals formed | enthalpy of homolysis (kcal/mol) |
| --- | --- | --- |
| C-N | [CH3] + [NH]c1ccoc1 | 69.4 |
| N-H | C[N]c1ccoc1 + [H] | 85.2 |
| C-H | [CH2]Nc1ccoc1 + [H] | 92.5 |
| C-N | C[NH] + [c]1ccoc1 | 104.2 |
| C-H | CNc1c[c]oc1 + [H] | 119.2 |
| C-H | CNc1[c]coc1 + [H] | 120.1 |
| C-H | CNc1[c]occ1 + [H] | 120.2 |

CNc1ccsc1:

| bond | radicals formed | enthalpy of homolysis (kcal/mol) |
| --- | --- | --- |
| C-N | [CH3] + [NH]c1ccsc1 | 70.2 |
| N-H | C[N]c1ccsc1 + [H] | 86.0 |
| C-H | [CH2]Nc1ccsc1 + [H] | 92.0 |
| C-N | C[NH] + [c]1ccsc1 | 101.5 |
| C-H | CNc1[c]csc1 + [H] | 115.5 |
| C-H | CNc1c[c]sc1 + [H] | 117.4 |
| C-H | CNc1[c]scc1 + [H] | 118.5 |